## Electron affinities of radicals, calculated (isolated molecules, 298.15 K, ±0.5 kcal/mol)

| radical | anion | electron affinity (kcal/mol) |
| --- | --- | --- |
| O=C[C](Br)NC(=O)c1ccccc1 | O=C[C-](Br)NC(=O)c1ccccc1 | 55.4 |
| COC(=O)[C]1CCC(O)CC1 | COC(=O)[C-]1CCC(O)CC1 | 36.5 |
| COC(=O)C1CCC([O])CC1 | COC(=O)C1CCC([O-])CC1 | 49.1 |
| Nc1ccc2c(c1)[N]C=C2Br | Nc1ccc2c(Br)c[n-]c2c1 | 55.3 |
| [C]#CN1CC(CC)C1 | [C-]#CN1CC(CC)C1 | 44.8 |
| [NH]C1CCCC1C(F)(F)F | [NH-]C1CCCC1C(F)(F)F | 27.4 |
| COc1cc(C([O])=O)c2nnsc2c1[Si](C)(C)C | COc1cc(C(=O)[O-])c2nnsc2c1[Si](C)(C)C | 88.3 |
| [C]#CC(C)(C)CC1CC1 | [C-]#CC(C)(C)CC1CC1 | 68.7 |
| [NH]C(=O)c1cnccc1Br | [NH-]C(=O)c1cnccc1Br | 76.8 |
| COC(=O)[C](CCSC)CC(F)(F)F | COC(=O)[C-](CCSC)CC(F)(F)F | 49.3 |
| [CH2]C(=O)OC(C)(C)CC(F)(F)F | [CH2-]C(=O)OC(C)(C)CC(F)(F)F | 47.5 |
| Nc1ccc(O[O])cc1 | Nc1ccc(O[O-])cc1 | 41.0 |
| C[SiH2][CH]C(=O)O | C[SiH2][CH-]C(=O)O | 54.6 |
| C[SiH2]CC([O])=O | C[SiH2]CC(=O)[O-] | 81.1 |